# Computed effects of one substituent (gas phase, 298.15 K, ±0.02 eV)

## Bond dissociation enthalpy

substituent: molecule, product, bond dissociation enthalpy (eV)
H: CC(N)CC(=O)O, [CH2]C(N)CC(=O)O + [H], 4.445
carbamoyl: NC(=O)CC(N)CC(=O)O, NC(=O)[CH]C(N)CC(=O)O + [H], 4.185
mercapto: NC(CS)CC(=O)O, NC([CH]S)CC(=O)O + [H], 4.053
hydroxymethyl: NC(CCO)CC(=O)O, NC([CH]CO)CC(=O)O + [H], 4.366
formyl: NC(CC=O)CC(=O)O, NC([CH]C=O)CC(=O)O + [H], 4.022
carboxy: NC(CC(=O)O)CC(=O)O, NC([CH]C(=O)O)CC(=O)O + [H], 4.160
chloro: NC(CCl)CC(=O)O, NC([CH]Cl)CC(=O)O + [H], 4.279
difluoromethyl: NC(CC(=O)O)CC(F)F, NC([CH]C(F)F)CC(=O)O + [H], 4.454

methyl: Cc1cccc(OCCc2ccccc2)c1, Cc1[c]c(OCCc2ccccc2)ccc1 + [H], 4.878
methylthio: CSc1cccc(OCCc2ccccc2)c1, CSc1[c]c(OCCc2ccccc2)ccc1 + [H], 4.819
ethynyl: C#Cc1cccc(OCCc2ccccc2)c1, C#Cc1[c]c(OCCc2ccccc2)ccc1 + [H], 4.943
hydroxymethyl: OCc1cccc(OCCc2ccccc2)c1, OCc1[c]c(OCCc2ccccc2)ccc1 + [H], 4.833
carboxy: O=C(O)c1cccc(OCCc2ccccc2)c1, O=C(O)c1[c]c(OCCc2ccccc2)ccc1 + [H], 4.931
cyclopropyl: c1ccc(CCOc2cccc(C3CC3)c2)cc1, [c]1c(OCCc2ccccc2)cccc1C1CC1 + [H], 4.905
carbamoyl: NC(=O)c1cccc(OCCc2ccccc2)c1, NC(=O)c1[c]c(OCCc2ccccc2)ccc1 + [H], 4.813
formyl: O=Cc1cccc(OCCc2ccccc2)c1, O=Cc1[c]c(OCCc2ccccc2)ccc1 + [H], 4.954

## Proton affinity

substituent: molecule, product, proton affinity (eV)
chloro: OCC(Cl)CCc1ccccc1, [OH2+]CC(Cl)CCc1ccccc1, 8.579
hydroxy: OCC(O)CCc1ccccc1, OC(C[OH2+])CCc1ccccc1, 8.848
cyanomethyl: N#CCC(CO)CCc1ccccc1, N#CCC(C[OH2+])CCc1ccccc1, 8.501
methyl: CC(CO)CCc1ccccc1, CC(C[OH2+])CCc1ccccc1, 8.819
trimethylsilyl: C[Si](C)(C)C(CO)CCc1ccccc1, C[Si](C)(C)C(C[OH2+])CCc1ccccc1, 9.059
trifluoromethyl: OCC(CCc1ccccc1)C(F)(F)F, [OH2+]CC(CCc1ccccc1)C(F)(F)F, 8.423
hydroxymethyl: OCC(CO)CCc1ccccc1, OCC(C[OH2+])CCc1ccccc1, 9.329
H: OCCCCc1ccccc1, [OH2+]CCCCc1ccccc1, 8.798